Geometry and vibrations of Cc1ccc(CCO)c(NC(=O)[C@@H]2CCC[C@@H]3C[C@H](N)CO[C@H]32)c1, C19H28N2O3, computed (gas phase, Å, at the energy minimum)

52
Cc1ccc(CCO)c(NC(=O)[C@@H]2CCC[C@@H]3C[C@H](N)CO[C@H]32)c1
C 0.73 -1.78 -2.77
C 2.15 -1.95 -3.28
C -3.64 1.83 1.89
H 4.62 1.22 2.50
C -0.71 0.41 2.89
H 2.11 -0.34 1.81
H -3.65 2.35 2.84
C -2.41 0.76 0.12
C 1.58 -0.62 -0.72
H 3.84 -1.67 0.53
C -2.41 1.44 1.36
O -1.77 -1.06 -2.06
H 5.02 -0.83 -0.47
C -1.15 1.67 2.15
H 2.22 -2.84 -3.90
C -0.91 -0.45 -1.46
H -3.59 -0.01 -1.48
H -6.41 -0.45 -0.52
N -1.16 0.41 -0.42
C -4.84 1.57 1.23
H 4.04 1.34 0.18
H 3.21 0.11 -1.87
H 5.59 0.15 1.75
C -6.11 0.59 -0.71
H -6.92 1.23 -0.37
H -0.48 -0.39 2.17
C 3.81 0.45 0.78
H -2.51 -0.15 3.33
H 2.41 -1.10 -3.93
H -1.34 2.45 2.89
H -5.77 1.89 1.67
N 4.62 0.35 1.99
H 0.19 0.61 3.47
O 1.50 0.58 0.06
H -0.34 0.79 0.01
H 0.02 -1.70 -3.59
H 0.44 -2.67 -2.20
H 2.93 -2.91 -1.52
O -1.69 -0.03 3.81
C 0.57 -0.56 -1.86
H 2.15 1.44 1.77
C 3.14 -2.02 -2.12
C 4.00 -0.78 -0.09
H -6.00 0.71 -1.78
H 0.80 0.35 -2.44
C 2.35 0.53 1.19
H 1.35 -1.47 -0.07
C -3.61 0.51 -0.54
C 3.01 -0.78 -1.25
H 4.16 -2.10 -2.48
C -4.83 0.90 0.01
H -0.33 2.02 1.51

Vibrational wavenumbers, cm⁻¹: 15, 22, 29, 42, 65, 70, 74, 90, 102, 137, 144, 160, 192, 205, 226, 231, 259, 274, 289, 311, 322, 344, 354, 364, 373, 376, 421, 429, 438, 448, 461, 470, 478, 522, 536, 551, 584, 597, 626, 673, 720, 733, 750, 757, 808, 824, 848, 849, 870, 879, 888, 897, 916, 922, 947, 952, 964, 968, 974, 1000, 1023, 1033, 1037, 1044, 1057, 1064, 1077, 1093, 1108, 1118, 1121, 1135, 1139, 1149, 1167, 1180, 1182, 1203, 1215, 1220, 1230, 1236, 1248, 1268, 1271, 1289, 1295, 1298, 1312, 1318, 1325, 1340, 1347, 1349, 1363, 1365, 1374, 1386, 1388, 1396, 1402, 1408, 1416, 1425, 1427, 1432, 1456, 1488, 1493, 1494, 1496, 1496, 1504, 1504, 1508, 1516, 1527, 1597, 1631, 1660, 1668, 1741, 2953, 2976, 3000, 3008, 3011, 3011, 3014, 3018, 3023, 3034, 3038, 3039, 3063, 3072, 3083, 3089, 3090, 3101, 3106, 3123, 3128, 3169, 3187, 3238, 3500, 3525, 3585, 3803
Zero-point energy: 285.7 kcal/mol
Entropy at 298.15 K (vibrations below 60 cm^-1 counted as 60): 666.4 J/(mol K)
Rotational constants (GHz): 0.370, 0.151, 0.113